# Computed isomers (isolated molecules, 298.15 K)

## C12H14N6O (±0.8 kcal/mol)

isomer                                          enthalpy above the lowest of these (kcal/mol)
CC(=O)[C@@H]1c2nn[nH]c2CC[C@H]1Cc1nccnn1        26.1
C#C[C@@]1(/C=N/O)CC[C@H](/C=N/c2ccnnn2)[C@H]1N  115.8
C(=N\COc1nc[nH]n1)/[C@@H]1CCc2ccncc2N1          9.6
NCO[C@@H](c1ccnnc1)c1nnnc2c1CCC2                59.9
C=Cc1ccc(C)cc1/N=N/c1nnn(CCO)n1                 59.5
O=C(Nc1ccc2ncnnc2n1)C1CCNCC1                    0.0

## C9H19ClN2O2 (±0.2 kcal/mol)

isomer                                enthalpy above the lowest of these (kcal/mol)
NC[C@@H]1COCN[C@H](CCO)[C@H](Cl)C1    2.7
NC[C@@H]1COCN[C@@H](CCO)[C@@H](Cl)C1  0.0
NC[C@@H]1COCN[C@@H](CCO)[C@H](Cl)C1   4.0
NC[C@@H]1COCN[C@H](CCO)[C@@H](Cl)C1   3.3

## C14H13FN2 (±0.7 kcal/mol)

isomer                                 enthalpy above the lowest of these (kcal/mol)
C#Cc1nncc2c(F)c(C(C)C)c(C)cc12         47.9
Nc1ccc([C@@H]2N[C@@H]2c2ccc(F)cc2)cc1  11.2
Nc1ccc(C/N=C/c2ccc(F)cc2)cc1           0.0

## C5H7ClN2O2 (±0.2 kcal/mol)

isomer                         enthalpy above the lowest of these (kcal/mol)
CC(=O)N[C@@H]1NC(=O)[C@H]1Cl   1.9
CC(=O)N[C@@H]1NC(=O)[C@@H]1Cl  0.0

## C13H17N5O4S2 (±0.3 kcal/mol)

isomer                                                     enthalpy above the lowest of these (kcal/mol)
C=C(c1nncnc1C(=O)N[C@@H]1CS[C@H]2OCC[C@@H]2C1)S(N)(=O)=O   2.1
C=C(c1nncnc1C(=O)N[C@@H]1CS[C@@H]2OCC[C@@H]2C1)S(N)(=O)=O  3.0
C=C(c1nncnc1C(=O)N[C@@H]1CS[C@@H]2OCC[C@H]2C1)S(N)(=O)=O   0.0
C=C(c1nncnc1C(=O)N[C@@H]1CS[C@H]2OCC[C@H]2C1)S(N)(=O)=O    0.3

## C9H11NO (±0.5 kcal/mol)

isomer                   enthalpy above the lowest of these (kcal/mol)
C#CC[C@@H](C#N)CCC(C)=O  29.4
CCC[C@@H](C#N)c1ccco1    5.3
C/N=C(\C)Oc1ccccc1       0.0

## C14H24N4O4SSi (±1 kcal/mol)

isomer                                                        enthalpy above the lowest of these (kcal/mol)
C[Si](C)(C)N(O)[C@@]12C[C@H](S(=O)(=O)c3cnccn3)O[C@@H]1CCCN2  37.5
COC(=O)[C@@]1(C)CN[C@@](N)([Si@@](C)(CS)COC(=O)c2cc[nH]n2)C1  0.0

## C6H4F3NO2 (±0.5 kcal/mol)

isomer                              enthalpy above the lowest of these (kcal/mol)
NC(=O)c1cocc1C(F)(F)F               16.1
N#C[C@@H]1C[C@@H](C(F)(F)F)OC1=O    16.7
N#C[C@@H]1C[C@@H](C(F)(F)F)C(=O)O1  18.4
O=c1cc(OC(F)(F)F)cc[nH]1            10.9
Oc1cc(OC(F)(F)F)ccn1                10.4
NC(=O)c1cc(C(F)(F)F)co1             13.8
O=C(O)c1ccc(C(F)(F)F)[nH]1          0.0
NC(=O)c1ccc(C(F)(F)F)o1             15.1